# Enthalpies of isomers, calculated (gas phase, 298.15 K)

## C6H10N2O2 (±1.9 kJ/mol)

| isomer | enthalpy above the lowest of these (kJ/mol) |
| --- | --- |
| CC(=O)OC[C@H](N)CC#N | 0.0 |
| [N-]=[N+]=CCCCCC(=O)O | 116.7 |
| N#C[C@H]1CN(CO)CCO1 | 123.6 |
| C=C(C)C/C(=N\O)C(N)=O | 141.6 |
| N#C[C@](N)(CCO)[C@H]1CO1 | 173.1 |
| C#CCNC(=O)NCOC | 176.6 |
| COCC[C@H](CC#N)N=O | 305.1 |
| O/N=C/C1(/C=N/O)CCC1 | 399.6 |

## C14H20BFN4O3 (±1.4 kJ/mol)

| isomer | enthalpy above the lowest of these (kJ/mol) |
| --- | --- |
| OB(O)N1CC[C@]23NCN[C@@]2(Nc2cccc(F)c2)CCO[C@H]13 | 0.0 |
| OB(O)N1CC[C@]23NCN[C@@]2(Nc2cccc(F)c2)CCO[C@@H]13 | 15.9 |
| OB(O)N1CC[C@]23NCN[C@]2(Nc2cccc(F)c2)CCO[C@H]13 | 21.8 |

## C9H10N2O2 (±1 kJ/mol)

| isomer | enthalpy above the lowest of these (kJ/mol) |
| --- | --- |
| N[C@H]1C[C@@H]1c1ccc([N+](=O)[O-])cc1 | 0.0 |
| N[C@H]1C[C@H]1c1ccc([N+](=O)[O-])cc1 | 4.9 |

## C7H7F3O5 (±3 kJ/mol)

| isomer | enthalpy above the lowest of these (kJ/mol) |
| --- | --- |
| O=C(O)C/C(O)=C/C(=O)COC(F)(F)F | 0.0 |
| O=C(O)CCC(=O)C(=O)COC(F)(F)F | 18.9 |
| CC(=O)O/C(O)=C/C(=O)COC(F)(F)F | 27.2 |
| CC(=O)OCOC(=O)/C=C/OC(F)(F)F | 40.3 |
| CC(=O)OCC(=O)C(=O)COC(F)(F)F | 67.6 |

## C6H12O3S2 (±0.9 kJ/mol)

| isomer | enthalpy above the lowest of these (kJ/mol) |
| --- | --- |
| CS(=O)(=O)[C@@H]1C[C@H](SCO)C1 | 0.0 |
| CS(=O)(=O)[C@@H]1C[C@@H](SCO)C1 | 9.3 |

## C6H5F3O2 (±0.9 kJ/mol)

| isomer | enthalpy above the lowest of these (kJ/mol) |
| --- | --- |
| O=C(O)/C=C/C=C/C(F)(F)F | 0.0 |
| O=C(O)/C=C\C=C\C(F)(F)F | 6.4 |
| O=C(O)/C=C/C=C\C(F)(F)F | 13.2 |
| O=C(O)/C=C\C=C/C(F)(F)F | 18.7 |

## C12H19NSi (±3 kJ/mol)

| isomer | enthalpy above the lowest of these (kJ/mol) |
| --- | --- |
| Cc1ccc(CC(=N)[Si](C)(C)C)cc1 | 0.0 |
| C[Si](C)(C)[C@H]1C[C@@H]1c1ccc(N)cc1 | 27.5 |
| C[Si](C)(C)[C@H]1CC[C@@H]1c1ccncc1 | 53.4 |
| Nc1ccc([C@@H]2CC[C@@H]([SiH3])CC2)cc1 | 58.1 |
| C[Si](C)(C)[C@H]1N[C@@H]1Cc1ccccc1 | 70.4 |
| C[Si](C)(C)[C@H]1C[N@]1Cc1ccccc1 | 93.1 |

## C3H4BrCl (±1 kJ/mol)

| isomer | enthalpy above the lowest of these (kJ/mol) |
| --- | --- |
| Cl/C=C\CBr | 0.0 |
| ClC/C=C\Br | 6.8 |